Bond dissociation enthalpies of CC(=O)CC=NCCc1ccccc1, computed (isolated molecules, 298.15 K, machine-learned potential, ±0.6 kcal/mol):

{"bond": "C-C", "radicals_formed": "methyl radical, [CH3] + O=[C]CC=NCCc1ccccc1", "bond_dissociation_enthalpy_kcal_per_mol": 85.4}
{"bond": "C-C", "radicals_formed": "acetyl radical, C[C]=O + [CH2]C=NCCc1ccccc1", "bond_dissociation_enthalpy_kcal_per_mol": 72.7}
{"bond": "C-C", "radicals_formed": "[CH2]C(C)=O + [CH]=NCCc1ccccc1", "bond_dissociation_enthalpy_kcal_per_mol": 85.5}
{"bond": "C-N", "radicals_formed": "CC(=O)CC=[N] + [CH2]Cc1ccccc1", "bond_dissociation_enthalpy_kcal_per_mol": 77.9}
{"bond": "C-C", "radicals_formed": "[CH2]N=CCC(C)=O + benzyl radical, [CH2]c1ccccc1", "bond_dissociation_enthalpy_kcal_per_mol": 67.6}
{"bond": "C-C", "radicals_formed": "[CH2]CN=CCC(C)=O + phenyl radical, [c]1ccccc1", "bond_dissociation_enthalpy_kcal_per_mol": 105.1}
{"bond": "C-H", "radicals_formed": "[CH2]C(=O)CC=NCCc1ccccc1 + hydrogen atom, [H]", "bond_dissociation_enthalpy_kcal_per_mol": 95.9}
{"bond": "C-H", "radicals_formed": "CC(=O)[CH]C=NCCc1ccccc1 + hydrogen atom, [H]", "bond_dissociation_enthalpy_kcal_per_mol": 86.2}
{"bond": "C-H", "radicals_formed": "CC(=O)C[C]=NCCc1ccccc1 + hydrogen atom, [H]", "bond_dissociation_enthalpy_kcal_per_mol": 97.4}
{"bond": "C-H", "radicals_formed": "CC(=O)CC=N[CH]Cc1ccccc1 + hydrogen atom, [H]", "bond_dissociation_enthalpy_kcal_per_mol": 87.3}
{"bond": "C-H", "radicals_formed": "CC(=O)CC=NC[CH]c1ccccc1 + hydrogen atom, [H]", "bond_dissociation_enthalpy_kcal_per_mol": 90.3}
{"bond": "C-H", "radicals_formed": "CC(=O)CC=NCCc1[c]cccc1 + hydrogen atom, [H]", "bond_dissociation_enthalpy_kcal_per_mol": 111.8}
{"bond": "C-H", "radicals_formed": "CC(=O)CC=NCCc1c[c]ccc1 + hydrogen atom, [H]", "bond_dissociation_enthalpy_kcal_per_mol": 112.5}
{"bond": "C-H", "radicals_formed": "CC(=O)CC=NCCc1cc[c]cc1 + hydrogen atom, [H]", "bond_dissociation_enthalpy_kcal_per_mol": 113.0}